Reaction enthalpies from bond strengths, computed (gas phase, 298.15 K, bond dissociation enthalpies in kJ/mol, ±2 kJ/mol)

CC(=O)c1ccc(N)nn1 + ClCl -> Cl + CC(=O)c1nnc(N)cc1Cl: ΔH -97.8 kJ/mol
  broken: H-C in CC(=O)c1ccc(N)nn1 475.9, Cl-Cl in ClCl 242.0
  formed: H-Cl in Cl 431.1, C-Cl in CC(=O)c1nnc(N)cc1Cl 384.6

CC(C)(C)c1ccc(C(C)(C)C)nn1 + CCl -> C + CC(C)(C)c1ccc(C(C)(C)CCl)nn1: ΔH -21.8 kJ/mol
  broken: H-C in CC(C)(C)c1ccc(C(C)(C)C)nn1 428.5, C-Cl in CCl 349.7
  formed: H-C in C 438.0, C-Cl in CC(C)(C)c1ccc(C(C)(C)CCl)nn1 362.0